Conformers of CCOC(=O)[C@@H]1C[C@@H](C#N)S[C@H](Nc2ccccc2)C1, calculated (isolated molecules, atoms numbered as in the SMILES, hydrogens last, ±0.004 eV)

conformer: shape | energy above the lowest (eV)
1: C1-C2-O3-C4 -178°; C2-O3-C4-O5 0°; O3-C4-C6-C7 -62°; S11-C12-N13-C14 65°; C12-N13-C14-C15 19°; C4 on C6 equatorial; C9 on C8 axial; N13 on C12 equatorial | 0.000
2: C1-C2-O3-C4 -82°; C2-O3-C4-O5 -1°; O3-C4-C6-C7 -125°; S11-C12-N13-C14 67°; C12-N13-C14-C15 18°; C4 on C6 equatorial; C9 on C8 axial; N13 on C12 equatorial | 0.016
3: C1-C2-O3-C4 178°; C2-O3-C4-O5 0°; O3-C4-C6-C7 -69°; S11-C12-N13-C14 92°; C12-N13-C14-C15 162°; C4 on C6 equatorial; C9 on C8 axial; N13 on C12 equatorial | 0.042
4: C1-C2-O3-C4 82°; C2-O3-C4-O5 2°; O3-C4-C6-C7 -168°; S11-C12-N13-C14 92°; C12-N13-C14-C15 162°; C4 on C6 equatorial; C9 on C8 axial; N13 on C12 equatorial | 0.045
5: C1-C2-O3-C4 82°; C2-O3-C4-O5 2°; O3-C4-C6-C7 -62°; S11-C12-N13-C14 91°; C12-N13-C14-C15 -18°; C4 on C6 equatorial; C9 on C8 axial; N13 on C12 equatorial | 0.046